**Enthalpies of homolysis of CCCOC(=O)C(O)OC, computed (gas phase, 298.15 K, some bonds left out, ±2 kJ/mol)**

| bond | radicals formed | enthalpy of homolysis (kJ/mol) |
| --- | --- | --- |
| O-H | CCCOC(=O)C([O])OC + hydrogen atom ([H]) | 462 |
| C-O | CCC[O] + COC(O)[C]=O | 429 |
| C-H | [CH2]CCOC(=O)C(O)OC + hydrogen atom ([H]) | 426 |
| C-H | C[CH]COC(=O)C(O)OC + hydrogen atom ([H]) | 416 |
| C-H | CC[CH]OC(=O)C(O)OC + hydrogen atom ([H]) | 414 |
| C-H | [CH2]OC(O)C(=O)OCCC + hydrogen atom ([H]) | 409 |
| C-O | CCCOC(=O)[CH]OC + hydroxyl radical ([OH]) | 382 |
| C-C | methyl radical ([CH3]) + [CH2]COC(=O)C(O)OC | 381 |
| C-C | ethyl radical ([CH2]C) + [CH2]OC(=O)C(O)OC | 378 |
| C-C | CCCO[C]=O + CO[CH]O | 372 |
| C-H | CCCOC(=O)[C](O)OC + hydrogen atom ([H]) | 359 |
| C-O | CCCOC(=O)C([O])O + methyl radical ([CH3]) | 355 |
| C-O | CCCOC(=O)[CH]O + methoxy radical (C[O]) | 319 |